Geometry (computed, gas phase, Å, at the energy minimum):

21
C9H8ClNO2
H 2.62 0.79 1.40
O 4.14 -1.04 1.29
N 3.28 -1.68 0.70
C -0.22 -1.08 -0.43
C 0.99 -1.71 -0.20
C -2.49 1.45 0.69
C 1.99 -1.01 0.46
H -3.42 1.94 0.46
H -2.28 -0.06 -2.10
H -1.45 1.47 -2.31
H -1.00 -1.61 -0.94
C 1.82 0.29 0.90
H 1.18 -2.72 -0.53
Cl -2.13 1.42 2.37
C 0.60 0.91 0.67
C -2.18 0.95 -1.69
O 3.41 -2.82 0.29
C -1.73 0.90 -0.26
C -0.43 0.23 0.01
H -3.14 1.45 -1.79
H 0.44 1.92 1.01
SMILES: C/C(=C/Cl)c1ccc([N+](=O)[O-])cc1

21
C9H8ClNO2
C -0.33 1.09 -0.11
H -0.19 1.04 -3.08
C 1.33 -1.47 -2.07
C 0.35 -0.60 -1.81
H 1.98 -1.87 -1.31
H -0.51 1.79 -0.92
O -0.29 0.20 4.49
C -0.29 0.60 2.22
N -0.51 1.02 3.60
H -0.43 -0.54 -3.80
H 0.63 -2.10 0.45
H -1.55 0.05 -2.56
Cl 1.72 -2.05 -3.65
H -0.87 2.50 1.43
O -0.90 2.16 3.80
C 0.34 -1.09 0.65
C -0.50 0.02 -2.87
C 0.12 -0.20 -0.41
C 0.14 -0.69 1.97
H 0.29 -1.37 2.79
C -0.53 1.50 1.20
SMILES: C/C(=C\Cl)c1ccc([N+](=O)[O-])cc1

16
C7H7ClO
C -2.15 -0.12 -0.25
C -0.81 -2.07 0.38
C -0.82 -0.76 0.07
C 1.25 2.07 -0.32
C 1.69 -0.04 0.22
C 0.34 0.10 0.02
C 2.27 1.24 0.00
O 0.07 1.40 -0.32
H -2.14 0.29 -1.26
H 2.20 -0.94 0.50
H -1.71 -2.65 0.40
Cl 0.59 -2.99 0.78
H -2.35 0.70 0.44
H 3.31 1.51 0.08
H -2.95 -0.86 -0.18
H 1.20 3.11 -0.57
SMILES: C/C(=C/Cl)c1ccco1

16
C7H7ClO
C 1.15 -1.10 2.01
H -0.23 2.44 -0.15
C -0.02 1.85 -1.04
C 0.06 -0.30 0.24
H 0.10 -3.06 1.81
C -0.51 0.45 -0.87
C 0.32 -2.05 1.52
H 1.48 0.99 1.26
C 0.98 0.05 1.18
H -0.50 2.33 -1.89
O -0.36 -1.58 0.44
H -1.75 -1.16 -1.50
C -1.42 -0.14 -1.66
Cl -2.17 0.63 -3.01
H 1.81 -1.20 2.86
H 1.06 1.86 -1.20
SMILES: C/C(=C\Cl)c1ccco1

19
C7H11F
H 0.90 -1.94 1.24
C -0.31 -0.03 -0.44
C -1.30 -0.28 0.73
H -0.70 -0.52 -1.34
C -0.78 1.45 -0.43
H -2.49 1.62 1.05
C 1.38 -1.80 0.27
H -0.15 2.03 0.25
C 2.15 0.37 -0.53
H -2.84 0.73 -0.44
H -1.83 -1.23 0.75
C 1.12 -0.41 -0.25
H 0.95 -2.54 -0.40
F 2.01 1.61 -1.04
C -2.07 0.98 0.28
H -0.86 1.97 -1.38
H 3.19 0.11 -0.38
H -0.81 -0.12 1.68
H 2.44 -1.99 0.38
SMILES: C/C(=C/F)C1CCC1

14
C5H7FO
H -1.85 0.25 1.31
H 1.61 -0.17 1.42
O -1.93 -0.51 -0.67
H -0.30 -1.82 -0.40
C 0.41 0.24 -0.30
C 1.73 -0.04 0.35
H 2.43 0.78 0.18
H 2.17 -0.95 -0.04
C -1.76 -0.66 0.74
C -0.63 -0.81 -0.18
H -0.80 1.56 -1.47
H -2.24 -1.54 1.16
C 0.13 1.34 -0.98
F 1.04 2.33 -1.11
SMILES: C/C(=C\F)[C@H]1CO1